Tautomeric equilibria, computed (isolated molecules, 298.15 K, machine-learned potential, ±0.018 eV)

| tautomer A | tautomer B | ΔH (A to B) (eV) | ΔG (A to B) (eV) | B at equilibrium (%) |
| --- | --- | --- | --- | --- |
| N#CC1CCC(=O)C(c2ccccc2)C1 | N#CC1CCC(O)=C(c2ccccc2)C1 | 0.195 | 0.200 | <1 |
| N#CC1CCC(=O)C(c2ccccc2)C1 | N#CC1CC=C(O)C(c2ccccc2)C1 | 0.354 | 0.348 | <1 |
| CC(=O)OCCCC#N | C=C(O)OCCCC#N | 1.125 | 1.146 | <1 |
| CCC1CCN(CO)C(=O)C1 | CCC1C=C(O)N(CO)CC1 | 1.034 | 1.034 | <1 |
| CC(C)c1c[nH]c(C(F)(F)F)n1 | CC(C)c1cnc(C(F)(F)F)[nH]1 | 0.041 | 0.040 | 17 |
| c1n[nH]c2c1CCN2 | c1[nH]nc2c1CCN2 | -0.169 | -0.166 | >99 |
| c1n[nH]c2c1CCN2 | C1=C2CCN=C2NN1 | 0.610 | 0.600 | <1 |
| c1n[nH]c2c1CCN2 | C1=NN=C2NCCC12 | 0.480 | 0.485 | <1 |
| c1n[nH]c2c1CCN2 | C1=NNC2=NCCC12 | 0.302 | 0.316 | <1 |
| CC(=O)C1CCC(C)C1 | C=C(O)C1CCC(C)C1 | 0.515 | 0.543 | <1 |
| CC(=O)C1CCC(C)C1 | CC(O)=C1CCC(C)C1 | 0.381 | 0.389 | <1 |